Enthalpies of homolysis of OCCC1C=CCCC1c1ccco1, calculated (gas phase, 298.15 K, machine-learned potential, ±0.03 eV)

bond	radicals formed	enthalpy of homolysis (eV)
C-H	OCCC1C=CCCC1c1[c]cco1 + [H]	5.201
C-H	OCCC1C=CCCC1c1c[c]co1 + [H]	5.188
C-H	OCCC1C=CCCC1c1cc[c]o1 + [H]	5.186
C-C	OCCC1[CH]CCC=C1 + [c]1ccco1	4.817
C-H	OCCC1C=[C]CCC1c1ccco1 + [H]	4.753
C-H	OCCC1[C]=CCCC1c1ccco1 + [H]	4.737
O-H	[O]CCC1C=CCCC1c1ccco1 + [H]	4.536
C-H	OCCC1C=CC[CH]C1c1ccco1 + [H]	4.301
C-H	OC[CH]C1C=CCCC1c1ccco1 + [H]	4.279
C-H	O[CH]CC1C=CCCC1c1ccco1 + [H]	4.064
C-O	[OH] + [CH2]CC1C=CCCC1c1ccco1	4.053
C-C	[CH2]O + [CH2]C1C=CCCC1c1ccco1	3.752
C-H	OCCC1C=C[CH]CC1c1ccco1 + [H]	3.637
C-H	OCC[C]1C=CCCC1c1ccco1 + [H]	3.550
C-H	OCCC1C=CCC[C]1c1ccco1 + [H]	3.515
C-C	[CH2]CO + [CH]1C=CCCC1c1ccco1	3.194